# Bond lengths and angles of C=C[C@@H](S/C=C\NC(C)=O)c1ccc(C#N)cc1, calculated (isolated molecules, atoms numbered as in the SMILES, hydrogens last)

| bond | length (Å) |
| --- | --- |
| C1=C2 | 1.330 |
| C2-C3 | 1.504 |
| C3-S4 | 1.839 |
| S4-C5 | 1.757 |
| C5=C6 | 1.343 |
| C6-N7 | 1.377 |
| N7-C8 | 1.380 |
| C8-C9 | 1.505 |
| C8=O10 | 1.213 |
| C3-C11 | 1.504 |
| C11:C12 | 1.398 |
| C12:C13 | 1.384 |
| C13:C14 | 1.399 |
| C14-C15 | 1.434 |
| C15#N16 | 1.158 |
| C14:C17 | 1.394 |
| C17:C18 | 1.389 |
| C18:C11 | 1.394 |
| C1-H19 | 1.080 |
| C1-H20 | 1.081 |
| C2-H21 | 1.086 |
| C3-H22 | 1.094 |
| C5-H23 | 1.079 |
| C6-H24 | 1.081 |
| N7-H25 | 1.007 |
| C9-H26 | 1.088 |
| C9-H27 | 1.088 |
| C9-H28 | 1.088 |
| C12-H29 | 1.083 |
| C13-H30 | 1.080 |
| C17-H31 | 1.080 |
| C18-H32 | 1.081 |

| angle | value (degrees) |
| --- | --- |
| C1-C2-C3 | 126.6 |
| C2-C3-S4 | 115.0 |
| C2-C3-C11 | 113.3 |
| S4-C3-C11 | 109.2 |
| C3-S4-C5 | 102.2 |
| S4-C5-C6 | 122.6 |
| C5-C6-N7 | 125.0 |
| C6-N7-C8 | 121.9 |
| N7-C8-C9 | 115.3 |
| N7-C8-O10 | 121.9 |
| C9-C8-O10 | 122.8 |
| C3-C11-C12 | 119.7 |
| C3-C11-C18 | 121.0 |
| C12-C11-C18 | 119.1 |